# Conformers, calculated (isolated molecules, atoms numbered as in the SMILES, hydrogens last, from a machine-learned potential, ±0.4 kJ/mol)

## CO[C@@H](CCc1cnsc1)[Si@@](C)(c1noc(N)n1)[C@](N)(NN)OC

conformer	shape	energy above the lowest (kJ/mol)
1	C1-O2-C3-C4 84°; O2-C3-C4-C5 -165°; C3-C4-C5-C6 -178°; C4-C5-C6-C7 -173°; O2-C3-Si11-C12 59°	0.00
2	C1-O2-C3-C4 84°; O2-C3-C4-C5 -156°; C3-C4-C5-C6 71°; C4-C5-C6-C7 -101°; O2-C3-Si11-C12 37°; hydrogen bond N22-H···N20 2.24 Å	7.62
3	C1-O2-C3-C4 87°; O2-C3-C4-C5 -162°; C3-C4-C5-C6 69°; C4-C5-C6-C7 -94°; O2-C3-Si11-C12 59°; hydrogen bond N20-H···O2 2.26 Å	8.64
4	C1-O2-C3-C4 66°; O2-C3-C4-C5 55°; C3-C4-C5-C6 -75°; C4-C5-C6-C7 94°; O2-C3-Si11-C12 167°; hydrogen bond N22-H···N20 2.21 Å	9.27

## CO[C@@H](CCc1cnsc1)[Si@](C)(c1noc(N)n1)[C@@](N)(NN)OC

conformer	shape	energy above the lowest (kJ/mol)
1	C1-O2-C3-C4 94°; O2-C3-C4-C5 -165°; C3-C4-C5-C6 58°; C4-C5-C6-C7 68°; O2-C3-Si11-C12 -54°; hydrogen bond N22-H···O2 2.12 Å	0.00
2	C1-O2-C3-C4 163°; O2-C3-C4-C5 -52°; C3-C4-C5-C6 -55°; C4-C5-C6-C7 -72°; O2-C3-Si11-C12 -33°; hydrogen bond N21-H···N18 2.22 Å	6.76
3	C1-O2-C3-C4 134°; O2-C3-C4-C5 -79°; C3-C4-C5-C6 57°; C4-C5-C6-C7 51°; O2-C3-Si11-C12 -177°	12.35
4	C1-O2-C3-C4 85°; O2-C3-C4-C5 -149°; C3-C4-C5-C6 65°; C4-C5-C6-C7 71°; O2-C3-Si11-C12 -170°; hydrogen bond N20-H···O2 2.25 Å	12.43
5	C1-O2-C3-C4 -58°; O2-C3-C4-C5 -55°; C3-C4-C5-C6 -179°; C4-C5-C6-C7 73°; O2-C3-Si11-C12 -76°; hydrogen bond N20-H···O2 2.25 Å; hydrogen bond N21-H···N18 2.27 Å	12.79